Conformers of C#CCC(=O)/C=C/CCc1ccccc1, calculated (gas phase, atoms numbered as in the SMILES, hydrogens last, ±0.1 kcal/mol)

| conformer | shape | ΔE (kcal/mol) |
| --- | --- | --- |
| 1 | C2-C3-C4-O5 113°; C3-C4-C6-C7 -1°; C6-C7-C8-C9 -111°; C7-C8-C9-C10 67°; C8-C9-C10-C11 87° | 0.00 |
| 2 | C2-C3-C4-O5 131°; C3-C4-C6-C7 174°; C6-C7-C8-C9 103°; C7-C8-C9-C10 -66°; C8-C9-C10-C11 99° | 0.01 |
| 3 | C2-C3-C4-O5 130°; C3-C4-C6-C7 -176°; C6-C7-C8-C9 -109°; C7-C8-C9-C10 65°; C8-C9-C10-C11 82° | 0.34 |
| 4 | C2-C3-C4-O5 -115°; C3-C4-C6-C7 2°; C6-C7-C8-C9 -115°; C7-C8-C9-C10 -59°; C8-C9-C10-C11 101° | 0.35 |